# Reaction enthalpies from bond strengths (computed, isolated molecules, 298.15 K, bond dissociation enthalpies in kcal/mol, ±0.5 kcal/mol)

C[Si](C)(C)C(O)C[N+](=O)[O-] + hydrogen bromide (Br) -> C[Si](C)(C)C(Br)C[N+](=O)[O-] + water (O): ΔH -8.4 kcal/mol
  broken: C-O in C[Si](C)(C)C(O)C[N+](=O)[O-] 91.2, Br-H in hydrogen bromide (Br) 87.2
  formed: C-Br in C[Si](C)(C)C(Br)C[N+](=O)[O-] 68.2, O-H in water (O) 118.6